Enthalpies of isomers of C15H22N4O2S (calculated, isolated molecules, 298.15 K, ±0.014 eV)

isomer: ΔH relative to the lowest isomer listed (eV)
CCc1cnc2c(n1)[C@@H](C/C=N/O)C[C@@H]2[C@H](N)OC1CSC1: 0.063
CCc1cnc2c(n1)[C@@H](C/C=N/O)C[C@H]2[C@H](N)OC1CSC1: 0.022
CCc1cnc2c(n1)[C@@H](C/C=N\O)C[C@@H]2[C@@H](N)OC1CSC1: 0.018
CCc1cnc2c(n1)[C@@H](C/C=N/O)C[C@@H]2[C@@H](N)OC1CSC1: 0.000